## Conformers, calculated (isolated molecules, atoms numbered as in the SMILES, hydrogens last, from a machine-learned potential, ±0.4 kJ/mol)

### COC[C@@H](C)C(=O)NCC(C)(C)C

conformer: shape | ΔE (kJ/mol)
1: C1-O2-C3-C4 178°; O2-C3-C4-C5 165°; C3-C4-C6-O7 -124°; C4-C6-N8-C9 -177°; C6-N8-C9-C10 100°; hydrogen bond N8-H···O2 2.04 Å | 0.00
2: C1-O2-C3-C4 179°; O2-C3-C4-C5 164°; C3-C4-C6-O7 -133°; C4-C6-N8-C9 -180°; C6-N8-C9-C10 -102°; hydrogen bond N8-H···O2 2.00 Å | 2.00
3: C1-O2-C3-C4 179°; O2-C3-C4-C5 -56°; C3-C4-C6-O7 147°; C4-C6-N8-C9 -174°; C6-N8-C9-C10 100°; hydrogen bond N8-H···O2 1.98 Å | 2.14
4: C1-O2-C3-C4 -82°; O2-C3-C4-C5 167°; C3-C4-C6-O7 -134°; C4-C6-N8-C9 -176°; C6-N8-C9-C10 101°; hydrogen bond N8-H···O2 1.99 Å | 5.41

### OC[C@@H]1OCOO1

1: H8-O1-C2-C3 -63°; O1-C2-C3-O4 -179° | 0.00
2: H8-O1-C2-C3 57°; O1-C2-C3-O4 -58° | 3.05
3: H8-O1-C2-C3 59°; O1-C2-C3-O4 58° | 5.08
4: H8-O1-C2-C3 -67°; O1-C2-C3-O4 -175° | 5.49
5: H8-O1-C2-C3 -171°; O1-C2-C3-O4 -168° | 8.87

### [N-]=[N+]=CCC1CC1

1: N2-C3-C4-C5 -29°; C3-C4-C5-C6 153° | 0.00
2: N2-C3-C4-C5 112°; C3-C4-C5-C6 83° | 0.25
3: N2-C3-C4-C5 94°; C3-C4-C5-C6 34° | 0.73
4: N2-C3-C4-C5 80°; C3-C4-C5-C6 -85° | 0.74

### CC(=O)CB[C@@H]1CO1

1: C1-C2-C4-B5 95°; C2-C4-B5-C6 -7°; C4-B5-C6-C7 56° | 0.00
2: C1-C2-C4-B5 96°; C2-C4-B5-C6 -155°; C4-B5-C6-C7 59° | 7.51
3: C1-C2-C4-B5 79°; C2-C4-B5-C6 145°; C4-B5-C6-C7 -130° | 7.78
4: C1-C2-C4-B5 80°; C2-C4-B5-C6 151°; C4-B5-C6-C7 54° | 8.86
5: C1-C2-C4-B5 97°; C2-C4-B5-C6 77°; C4-B5-C6-C7 -126° | 12.34

### CC(C)(C)[C@@H]1CO[C@@H](c2ccccc2)C1

1: C1-C2-C5-C6 -173°; O7-C8-C9-C10 6° | 0.00
2: C1-C2-C5-C6 -177°; O7-C8-C9-C10 178° | 0.14
3: C1-C2-C5-C6 -56°; O7-C8-C9-C10 28° | 0.34
4: C1-C2-C5-C6 -62°; O7-C8-C9-C10 24° | 5.16

### CC(C)(C)[C@@H]1CO[C@H](c2ccccc2)C1

1: C1-C2-C5-C6 -174°; O7-C8-C9-C10 -35° | 0.00
2: C1-C2-C5-C6 -174°; O7-C8-C9-C10 158° | 0.11